Calculated positions (Å), relaxed molecules. Atoms in the order of the SMILES, hydrogens last

{"atoms": ["C", "C", "O", "C", "C", "C", "C", "C", "C", "C", "N", "C", "C", "S", "C", "O", "H", "H", "H", "H", "H", "H", "H", "H", "H", "H", "H", "H", "H", "H", "H"],
 "positions": [[3.668, -2.938, 1.358], [2.483, -3.128, 0.791], [1.7, -2.057, 0.437], [0.473, -2.358, -0.157], [-0.448, -1.19, -0.111], [-0.1, 0.014, 0.358], [-0.95, 1.202, 0.425], [-2.287, 1.22, 0.01], [-3.051, 2.37, 0.101], [-2.505, 3.553, 0.61], [-3.296, 4.689, 0.759], [-1.175, 3.546, 1.029], [-0.417, 2.388, 0.934], [0.65, -2.909, -1.926], [1.782, -1.61, -2.421], [1.43, -4.173, -1.901], [4.263, -3.793, 1.632], [4.05, -1.946, 1.546], [2.075, -4.102, 0.556], [0.022, -3.243, 0.305], [-1.438, -1.379, -0.506], [0.908, 0.134, 0.739], [-2.745, 0.325, -0.387], [-4.085, 2.356, -0.22], [-2.787, 5.556, 0.789], [-4.083, 4.739, 0.135], [-0.736, 4.449, 1.432], [0.614, 2.402, 1.263], [1.307, -0.642, -2.272], [2.689, -1.7, -1.831], [1.991, -1.775, -3.476]]}

SMILES: C=CO[C@@H](/C=C/c1ccc(N)cc1)[S@@](C)=O

---

{"atoms": ["O", "C", "O", "C", "O", "C", "O", "O", "H", "H", "H", "H"],
 "positions": [[1.186, -0.939, -1.067], [0.052, -0.603, -1.25], [-0.79, -1.204, -2.109], [-0.641, 0.558, -0.575], [0.205, 1.166, 0.381], [0.361, 0.439, 1.49], [-0.208, -0.587, 1.744], [1.24, 1.061, 2.276], [-0.301, -1.931, -2.514], [-1.566, 0.208, -0.122], [-0.863, 1.321, -1.315], [1.326, 0.512, 3.062]]}

SMILES: O=C(O)COC(=O)O

---

{"atoms": ["O", "C", "N", "C", "C", "Cl", "C", "C", "F", "F", "H", "H", "H", "H", "H", "H"],
 "positions": [[1.534, -2.029, 1.339], [0.921, -1.045, 1.032], [1.19, 0.292, 1.078], [-0.107, 0.735, 0.565], [-0.039, 1.584, -0.679], [0.68, 3.164, -0.25], [-0.483, -0.774, 0.448], [-0.749, -1.386, -0.896], [0.272, -1.145, -1.758], [-1.868, -0.836, -1.443], [1.958, 0.807, 1.474], [-0.705, 1.247, 1.319], [0.592, 1.143, -1.441], [-1.03, 1.776, -1.078], [-1.279, -1.066, 1.13], [-0.888, -2.464, -0.839]]}

SMILES: O=C1N[C@@H](CCl)[C@H]1C(F)F

---

{"atoms": ["C", "S", "O", "C", "C", "O", "N", "C", "C", "O", "H", "H", "H", "H", "H", "H", "H"],
 "positions": [[1.925, -0.75, -1.527], [0.699, -1.304, -0.339], [1.26, -1.09, 1.016], [-0.439, 0.076, -0.592], [0.109, 1.456, -0.159], [0.969, 2.191, -0.556], [-0.798, 1.526, 0.858], [-1.467, 0.263, 0.57], [-1.447, -0.762, 1.691], [-2.106, -1.769, 1.616], [1.49, -0.78, -2.524], [2.249, 0.255, -1.268], [2.746, -1.459, -1.46], [-0.863, 0.036, -1.592], [-1.014, 2.274, 1.496], [-2.491, 0.359, 0.208], [-0.82, -0.523, 2.561]]}

SMILES: C[S@@](=O)[C@@H]1C(=O)N[C@@H]1C=O